Calculated conformers (isolated molecules, atoms numbered as in the SMILES, hydrogens last, machine-learned potential, ±0.004 eV)

CC(=O)N(c1cccc(/C=N/O)c1C=O)C(C)(F)F:

conformer	shape	relative energy (eV)
1	C1-C2-N4-C5 172°; C2-N4-C5-C6 -101°; C8-C9-C10-N11 -160°; C10-N11-O12-H27 -178°; C9-C13-C14-O15 -134°	0.000
2	C1-C2-N4-C5 171°; C2-N4-C5-C6 -90°; C8-C9-C10-N11 -21°; C10-N11-O12-H27 178°; C9-C13-C14-O15 -25°	0.012
3	C1-C2-N4-C5 -20°; C2-N4-C5-C6 -75°; C8-C9-C10-N11 -23°; C10-N11-O12-H27 177°; C9-C13-C14-O15 -14°	0.025
4	C1-C2-N4-C5 20°; C2-N4-C5-C6 75°; C8-C9-C10-N11 19°; C10-N11-O12-H27 -178°; C9-C13-C14-O15 13°	0.025

CSCC(=O)c1cccc(C(C)(C)C)c1:

conformer	shape	relative energy (eV)
1	C1-S2-C3-C4 65°; S2-C3-C4-O5 -98°; C3-C4-C6-C7 174°; C9-C10-C11-C12 -179°	0.000
2	C1-S2-C3-C4 67°; S2-C3-C4-O5 -97°; C3-C4-C6-C7 -1°; C9-C10-C11-C12 -119°	0.001
3	C1-S2-C3-C4 -66°; S2-C3-C4-O5 98°; C3-C4-C6-C7 -1°; C9-C10-C11-C12 -59°	0.001
4	C1-S2-C3-C4 66°; S2-C3-C4-O5 -98°; C3-C4-C6-C7 -5°; C9-C10-C11-C12 0°	0.001
5	C1-S2-C3-C4 67°; S2-C3-C4-O5 -4°; C3-C4-C6-C7 -178°; C9-C10-C11-C12 -60°	0.093